Isomers of C5H11BrO (calculated, isolated molecules, 298.15 K, ±0.3 kcal/mol):

isomer,ΔH relative to the lowest isomer listed (kcal/mol)
CCC[C@@H](O)CBr,0.0
CC[C@@H](Br)CCO,1.5
C[C@@H](Br)CCCO,1.6
C[C@@H](CBr)CCO,3.1
C[C@@H](CO)CCBr,3.1
OCCCCCBr,4.9
CCC[C@@H](Br)OC,8.3
CO[C@@H](C)CCBr,10.2
COCC[C@@H](C)Br,10.5
COC[C@@H](C)CBr,11.7
CC[C@@H](Br)COC,11.7
COCCCCBr,13.5